Deprotonation enthalpies of NCC1CCCCCC1, calculated (isolated molecules, 298.15 K, ±0.5 kcal/mol):

| ion formed | atom | deprotonation enthalpy (kcal/mol) |
| --- | --- | --- |
| [NH-]CC1CCCCCC1 | N | 394.8 |